Vibrations (computed, isolated molecules, harmonic)

C=C[C@H]1CCOO1, C5H8O2

Vibrational wavenumbers, cm⁻¹: 75, 90, 266, 299, 370, 443, 652, 667, 694, 834, 857, 911, 953, 973, 998, 1016, 1030, 1066, 1092, 1199, 1244, 1254, 1300, 1314, 1331, 1356, 1377, 1470, 1498, 1516, 1698, 3047, 3052, 3080, 3123, 3141, 3150, 3166, 3244
Zero-point energy: 328 kJ/mol
Entropy at 298.15 K (vibrations below 60 cm^-1 counted as 60): 343.0 J/(mol K)
Rotational constants (GHz): 6.838, 1.794, 1.553

OC[C@H](O)/C=C/c1ccc(Cl)cc1, C10H11ClO2

Vibrational wavenumbers, cm⁻¹: 18, 44, 67, 77, 140, 166, 223, 234, 278, 309, 326, 374, 405, 418, 429, 438, 519, 532, 586, 643, 698, 720, 825, 837, 845, 874, 897, 963, 982, 997, 1033, 1050, 1073, 1105, 1120, 1124, 1146, 1196, 1199, 1231, 1260, 1291, 1309, 1325, 1341, 1360, 1387, 1408, 1437, 1450, 1506, 1532, 1614, 1643, 1704, 3008, 3028, 3114, 3136, 3156, 3180, 3193, 3213, 3214, 3815, 3844
Zero-point energy: 500 kJ/mol
Entropy at 298.15 K (vibrations below 60 cm^-1 counted as 60): 475.8 J/(mol K)
Rotational constants (GHz): 2.863, 0.201, 0.198

OC[C@H](O)/C=C\c1ccc(Cl)cc1, C10H11ClO2

Vibrational wavenumbers, cm⁻¹: 35, 50, 69, 122, 135, 170, 231, 267, 295, 304, 342, 361, 418, 429, 454, 469, 508, 564, 615, 642, 702, 734, 771, 815, 843, 861, 893, 968, 984, 1004, 1034, 1050, 1071, 1089, 1106, 1122, 1127, 1196, 1202, 1209, 1250, 1289, 1310, 1325, 1335, 1374, 1413, 1424, 1444, 1453, 1506, 1531, 1610, 1644, 1693, 3014, 3056, 3110, 3146, 3166, 3183, 3202, 3214, 3218, 3813, 3849
Zero-point energy: 501 kJ/mol
Entropy at 298.15 K (vibrations below 60 cm^-1 counted as 60): 469.1 J/(mol K)
Rotational constants (GHz): 1.438, 0.293, 0.260

C=CC1(NC[C@]23CCC[C@H]2[C@H](CC)O[C@H](C(F)(F)F)C3)CNC1, C17H27F3N2O

Vibrational wavenumbers, cm⁻¹: 12, 31, 39, 53, 68, 75, 84, 86, 106, 128, 139, 160, 181, 202, 215, 227, 236, 248, 260, 283, 307, 311, 320, 357, 375, 405, 434, 462, 487, 498, 506, 537, 564, 581, 612, 620, 631, 693, 703, 727, 745, 765, 780, 803, 826, 868, 882, 903, 912, 914, 925, 936, 943, 954, 964, 970, 992, 1002, 1012, 1022, 1026, 1035, 1040, 1065, 1076, 1080, 1097, 1121, 1125, 1132, 1151, 1161, 1172, 1175, 1181, 1191, 1205, 1214, 1232, 1234, 1245, 1250, 1255, 1268, 1280, 1288, 1298, 1310, 1318, 1319, 1322, 1327, 1341, 1345, 1356, 1364, 1371, 1375, 1381, 1397, 1412, 1415, 1418, 1449, 1457, 1483, 1490, 1494, 1500, 1501, 1505, 1506, 1517, 1522, 1525, 1527, 1693, 2949, 2964, 3004, 3025, 3030, 3031, 3034, 3040, 3043, 3049, 3055, 3063, 3082, 3086, 3092, 3092, 3093, 3095, 3106, 3112, 3116, 3136, 3142, 3152, 3237, 3507, 3540
Zero-point energy: 1133 kJ/mol
Entropy at 298.15 K (vibrations below 60 cm^-1 counted as 60): 660.9 J/(mol K)
Rotational constants (GHz): 0.374, 0.155, 0.123

C=CC1(NC[C@]23CCC[C@H]2[C@H](CC)O[C@@H](C(F)(F)F)C3)CNC1, C17H27F3N2O

Vibrational wavenumbers, cm⁻¹: 22, 27, 36, 56, 70, 76, 93, 106, 116, 136, 144, 163, 182, 196, 216, 252, 255, 265, 290, 298, 304, 322, 328, 373, 402, 413, 420, 439, 451, 507, 518, 531, 557, 568, 592, 616, 666, 685, 692, 700, 730, 762, 770, 805, 845, 866, 870, 891, 906, 915, 934, 935, 937, 944, 963, 968, 988, 1004, 1014, 1023, 1035, 1042, 1047, 1058, 1068, 1073, 1101, 1114, 1116, 1126, 1154, 1156, 1161, 1168, 1171, 1188, 1190, 1208, 1217, 1241, 1247, 1254, 1262, 1273, 1290, 1296, 1302, 1310, 1318, 1327, 1329, 1341, 1348, 1355, 1361, 1367, 1372, 1375, 1381, 1393, 1398, 1417, 1428, 1430, 1459, 1482, 1490, 1492, 1496, 1501, 1504, 1505, 1511, 1516, 1525, 1531, 1688, 2952, 2999, 3010, 3023, 3023, 3029, 3034, 3035, 3040, 3042, 3053, 3065, 3078, 3080, 3082, 3087, 3097, 3099, 3106, 3115, 3122, 3133, 3152, 3165, 3242, 3519, 3545
Zero-point energy: 1134 kJ/mol
Entropy at 298.15 K (vibrations below 60 cm^-1 counted as 60): 652.7 J/(mol K)
Rotational constants (GHz): 0.323, 0.180, 0.153

CP(C)N1C=CC=CC1, C7H12NP

Vibrational wavenumbers, cm⁻¹: 50, 81, 163, 196, 211, 218, 252, 280, 354, 362, 402, 542, 588, 675, 706, 710, 715, 748, 827, 868, 898, 932, 949, 949, 965, 970, 1002, 1029, 1129, 1148, 1189, 1281, 1309, 1316, 1329, 1365, 1415, 1460, 1462, 1465, 1474, 1480, 1506, 1610, 1680, 2931, 3029, 3030, 3090, 3113, 3116, 3128, 3134, 3180, 3190, 3200, 3229
Zero-point energy: 464 kJ/mol
Entropy at 298.15 K (vibrations below 60 cm^-1 counted as 60): 408.9 J/(mol K)
Rotational constants (GHz): 2.805, 0.919, 0.857